Calculated positions (Å), relaxed positions (Å), forces (kcal/mol/Å, ±0.2) and work on the way back, half of force times distance (kcal/mol), a distorted molecule. Atoms in the order of the SMILES, hydrogens last

**C=C[C@@H](Cc1ccccc1)S/C=C\[S@](C)=O**

atom x y z x0 y0 z0 Fx Fy Fz work
C1 -0.368 -1.383 3.715 -0.389 -1.403 3.733 8.2 -82.6 53.8 1.2
C2 -0.800 -0.275 3.253 -0.796 -0.236 3.232 -15.2 88.9 -53.5 2.3
C3 -0.211 0.458 2.033 -0.199 0.459 2.048 17.8 -5.8 25.9 0.3
C4 1.131 -0.157 1.528 1.103 -0.152 1.525 -20.1 -2.5 -13.3 0.3
C5 1.678 0.640 0.339 1.671 0.602 0.354 -33.1 -76.3 30.1 1.8
C6 2.262 1.822 0.537 2.268 1.850 0.539 35.5 69.2 4.4 1.1
C7 2.762 2.547 -0.570 2.742 2.575 -0.549 8.3 36.4 29.9 0.7
C8 2.615 2.058 -1.841 2.620 2.062 -1.836 -0.6 -1.3 -30.6 -0.1
C9 1.994 0.804 -2.023 2.034 0.816 -2.029 6.3 1.7 10.5 0.1
C10 1.547 0.072 -0.915 1.569 0.090 -0.937 -0.4 -3.8 -38.2 0.4
S11 -1.451 0.613 0.731 -1.459 0.615 0.725 -3.3 0.0 -3.1 0.0
C12 -1.657 -1.068 0.345 -1.652 -1.071 0.324 -3.0 -17.4 -38.6 0.4
C13 -1.812 -1.530 -0.943 -1.818 -1.529 -0.922 3.0 28.3 50.7 0.5
S14 -1.610 -0.529 -2.374 -1.599 -0.519 -2.363 12.3 11.3 11.5 0.2
C15 -3.267 -0.738 -2.996 -3.260 -0.751 -3.011 22.0 -1.7 -28.9 0.3
O16 -0.686 -1.293 -3.248 -0.696 -1.292 -3.252 -4.3 -2.1 -4.5 0.0
H17 0.481 -1.946 3.364 0.452 -1.944 3.324 2.4 2.6 -6.8 0.1
H18 -0.903 -1.848 4.560 -0.889 -1.838 4.586 9.7 6.2 -9.2 0.0
H19 -1.644 0.249 3.696 -1.646 0.267 3.679 0.0 -5.4 -0.5 0.0
H20 -0.013 1.512 2.314 -0.024 1.507 2.301 -4.0 -9.7 -2.7 0.1
H21 0.933 -1.223 1.238 0.924 -1.189 1.235 6.4 21.0 2.8 0.3
H22 1.848 -0.168 2.346 1.818 -0.165 2.351 0.1 1.2 3.3 0.0
H23 2.368 2.255 1.550 2.365 2.255 1.538 -1.9 -8.7 -15.8 0.1
H24 3.237 3.559 -0.401 3.204 3.540 -0.390 -13.3 -31.6 -4.8 0.5
H25 2.969 2.663 -2.716 2.983 2.629 -2.682 -8.8 -18.5 21.5 0.6
H26 1.907 0.399 -3.012 1.923 0.405 -3.023 -3.7 -3.8 -6.2 0.0
H27 1.084 -0.932 -1.069 1.114 -0.878 -1.101 10.4 23.7 5.1 0.7
H28 -1.683 -1.778 1.179 -1.677 -1.758 1.163 -0.1 5.8 -5.8 0.1
H29 -1.996 -2.561 -1.117 -1.978 -2.580 -1.131 -2.3 -19.7 -5.8 0.2
H30 -3.414 -1.793 -3.102 -3.442 -1.817 -3.137 -6.2 -14.2 -5.4 0.4
H31 -3.255 -0.241 -3.977 -3.294 -0.248 -3.974 -5.5 -4.7 8.0 0.1
H32 -3.973 -0.318 -2.334 -3.977 -0.306 -2.323 -16.4 13.7 16.3 0.2

Sum of the work: 13.0 kcal/mol. Energy above the relaxed shape: 12.9 kcal/mol